Calculated reaction thermochemistry (gas phase, 298.15 K, ±0.4 kcal/mol):

reaction: type; reaction enthalpy (kcal/mol); ΔG (kcal/mol)
- COCN + ClCl = COC(N)Cl + Cl: chlorination of a saturated carbon; -35.0; -34.5